**Effects of one substituent (computed, gas phase, 298.15 K, machine-learned potential, ±0.02 eV)**

Bond dissociation enthalpy:

| substituent | molecule | product | bond dissociation enthalpy (eV) |
| --- | --- | --- | --- |
| methylthio | CSNC(=O)NN(C)C | CS[N]C(=O)NN(C)C + [H] | 3.813 |
| ethynyl | C#CNC(=O)NN(C)C | C#C[N]C(=O)NN(C)C + [H] | 3.996 |
| trifluoromethoxy | CN(C)NC(=O)NOC(F)(F)F | CN(C)NC(=O)[N]OC(F)(F)F + [H] | 4.106 |
| cyclopropyl | CN(C)NC(=O)NC1CC1 | CN(C)NC(=O)[N]C1CC1 + [H] | 4.265 |
| cyclobutyl | CN(C)NC(=O)NC1CCC1 | CN(C)NC(=O)[N]C1CCC1 + [H] | 4.547 |
| carboxymethyl | CN(C)NC(=O)NCC(=O)O | CN(C)NC(=O)[N]CC(=O)O + [H] | 4.677 |
| H | CN(C)NC(N)=O | CN(C)NC([NH])=O + [H] | 4.831 |

| substituent | molecule | product | bond dissociation enthalpy (eV) |
| --- | --- | --- | --- |
| mercapto | NCCC(=O)S | [CH2]CN + O=[C]S | 3.595 |
| H | NCCC=O | [CH2]CN + [CH]=O | 3.693 |
| vinyl | C=CC(=O)CCN | C=C[C]=O + [CH2]CN | 3.702 |
| fluoromethyl | NCCC(=O)CF | [CH2]CN + O=[C]CF | 3.746 |
| propargyl | C#CCC(=O)CCN | C#CC[C]=O + [CH2]CN | 3.772 |
| dimethylamino | CN(C)C(=O)CCN | CN(C)[C]=O + [CH2]CN | 3.778 |
| hydroxymethyl | NCCC(=O)CO | [CH2]CN + O=[C]CO | 3.829 |
| methoxy | COC(=O)CCN | CO[C]=O + [CH2]CN | 4.139 |

Deprotonation enthalpy:

| substituent | molecule | product | deprotonation enthalpy (eV) |
| --- | --- | --- | --- |
| cyanomethyl | N#CCc1c[nH]c(=O)nc1N | N#CCc1c[nH]c(=O)nc1[NH-] | 14.523 |
| cyano | N#Cc1c[nH]c(=O)nc1N | N#Cc1c[nH]c(=O)nc1[NH-] | 14.614 |
| 4-(trifluoromethyl)phenyl | Nc1nc(=O)[nH]cc1-c1ccc(C(F)(F)F)cc1 | [NH-]c1nc(=O)[nH]cc1-c1ccc(C(F)(F)F)cc1 | 14.691 |
| trifluoromethyl | Nc1nc(=O)[nH]cc1C(F)(F)F | [NH-]c1nc(=O)[nH]cc1C(F)(F)F | 14.730 |
| chloromethyl | Nc1nc(=O)[nH]cc1CCl | [NH-]c1nc(=O)[nH]cc1CCl | 14.801 |
| 4-fluorophenyl | Nc1nc(=O)[nH]cc1-c1ccc(F)cc1 | [NH-]c1nc(=O)[nH]cc1-c1ccc(F)cc1 | 14.849 |
| 2-hydroxyethyl | Nc1nc(=O)[nH]cc1CCO | [NH-]c1nc(=O)[nH]cc1CCO | 14.935 |
| bromo | Nc1nc(=O)[nH]cc1Br | [NH-]c1nc(=O)[nH]cc1Br | 15.018 |